Conformers of CC(=O)[C@@]12N[C@H]1CCNC[C@H]2C(C)C (computed, gas phase, atoms numbered as in the SMILES, hydrogens last, ±0.1 kcal/mol)

conformer,shape,energy above the lowest (kcal/mol)
1,C1-C2-C4-N5 -1°; C10-C11-C12-C13 175°,0.00
2,C1-C2-C4-N5 158°; C10-C11-C12-C13 171°; hydrogen bond N5-H···O3 2.09 Å,0.22
3,C1-C2-C4-N5 161°; C10-C11-C12-C13 -77°; hydrogen bond N5-H···O3 2.06 Å,2.99
4,C1-C2-C4-N5 18°; C10-C11-C12-C13 64°,3.36